# Bonds broken and formed (computed, gas phase, 298.15 K, bond dissociation enthalpies in kJ/mol, ±2 kJ/mol)

N=C(S)CC1CO1 + bromine, BrBr -> N=C(S)CBr + bromooxirane, BrC1CO1; broken C-C in N=C(S)CC1CO1 375.9, Br-Br in bromine, BrBr 192.5; formed C-Br in N=C(S)CBr 257.8, C-Br in bromooxirane, BrC1CO1 310.6; ΔH 568.4 - 568.4 = -0.0 kJ/mol